# Conformers (computed, gas phase, atoms numbered as in the SMILES, hydrogens last, ±0.004 eV)

## CC(C)C/C=N\C[N+](=O)[O-]

| conformer | shape | energy above the lowest (eV) |
| --- | --- | --- |
| 1 | C1-C2-C4-C5 -170°; C2-C4-C5-N6 -126°; C5-N6-C7-N8 -78°; N6-C7-N8-O9 -156° | 0.000 |
| 2 | C1-C2-C4-C5 -64°; C2-C4-C5-N6 144°; C5-N6-C7-N8 -92°; N6-C7-N8-O9 42° | 0.012 |
| 3 | C1-C2-C4-C5 67°; C2-C4-C5-N6 -114°; C5-N6-C7-N8 178°; N6-C7-N8-O9 -88° | 0.019 |
| 4 | C1-C2-C4-C5 -172°; C2-C4-C5-N6 122°; C5-N6-C7-N8 -83°; N6-C7-N8-O9 35° | 0.034 |

## CS(=O)(=O)[C@H]1C[C@H]1/C=C/OC(F)(F)F

| conformer | shape | energy above the lowest (eV) |
| --- | --- | --- |
| 1 | C1-S2-C5-C6 -142°; C6-C7-C8-C9 -150°; C8-C9-O10-C11 156°; C9-O10-C11-F12 -60° | 0.000 |
| 2 | C1-S2-C5-C6 -140°; C6-C7-C8-C9 -150°; C8-C9-O10-C11 7°; C9-O10-C11-F12 58° | 0.040 |
| 3 | C1-S2-C5-C6 -136°; C6-C7-C8-C9 -6°; C8-C9-O10-C11 167°; C9-O10-C11-F12 -60° | 0.082 |
| 4 | C1-S2-C5-C6 97°; C6-C7-C8-C9 -34°; C8-C9-O10-C11 179°; C9-O10-C11-F12 -180° | 0.125 |